# Deprotonation enthalpies of COC(=O)C=C=CC(=O)O, calculated (gas phase, 298.15 K, machine-learned potential, ±0.5 kcal/mol)

{"ion_formed": "COC(=O)C=C=CC(=O)[O-]", "atom": "O", "deprotonation_enthalpy_kcal_per_mol": 335.0}